# Reaction enthalpies from bond strengths (calculated, gas phase, 298.15 K, bond dissociation enthalpies in kJ/mol, machine-learned potential, ±2 kJ/mol)

FC(F)(F)c1ncon1 + S -> Sc1ncon1 + FC(F)F: ΔH -1.1 kJ/mol
  broken: C-C in FC(F)(F)c1ncon1 458.3, S-H in S 380.5
  formed: C-S in Sc1ncon1 393.8, C-H in FC(F)F 446.1

FC(F)(F)c1ncsn1 + [H][H] -> F + FC(F)c1ncsn1: ΔH -38.9 kJ/mol
  broken: F-C in FC(F)(F)c1ncsn1 497.7, H-H in [H][H] 435.4
  formed: F-H in F 570.3, C-H in FC(F)c1ncsn1 401.7

FC(F)(F)c1nnco1 + N -> NF + FC(F)c1nnco1: ΔH 245.2 kJ/mol
  broken: F-C in FC(F)(F)c1nnco1 497.4, N-H in N 448.6
  formed: F-N in NF 291.8, C-H in FC(F)c1nnco1 409.0

FC(F)(F)c1nnno1 + S -> FC(F)(S)c1nnno1 + F: ΔH 15.7 kJ/mol
  broken: C-F in FC(F)(F)c1nnno1 492.7, S-H in S 380.5
  formed: C-S in FC(F)(S)c1nnno1 287.2, F-H in F 570.3

FC(F)(F)c1onnc1C=Nc1ccoc1 + C -> Cc1nnoc1C(F)(F)F + C=Nc1ccoc1: ΔH 23.2 kJ/mol
  broken: C-C in FC(F)(F)c1onnc1C=Nc1ccoc1 473.6, C-H in C 438.0
  formed: C-C in Cc1nnoc1C(F)(F)F 485.1, C-H in C=Nc1ccoc1 403.3